Calculated reaction enthalpies from bond strengths (isolated molecules, 298.15 K, bond dissociation enthalpies in kcal/mol, ±0.5 kcal/mol)

CCc1ccc(CO)[nH]1 + CCl (chloromethane) -> C (methane) + CCc1ccc(C(O)Cl)[nH]1
Broken: H-C in CCc1ccc(CO)[nH]1 83.7, C-Cl in CCl (chloromethane) 83.6
Formed: H-C in C (methane) 104.7, C-Cl in CCc1ccc(C(O)Cl)[nH]1 71.7
ΔH = 167.3 - 176.4 = -9.1 kcal/mol